**Computed electron affinities of radicals (gas phase, 298.15 K, ±0.02 eV)**

radical              anion                 electron affinity (eV)
C=CC(C[NH])OCC=CC#N  C=CC(C[NH-])OCC=CC#N  1.419